Conformers (calculated, isolated molecules, atoms numbered as in the SMILES, hydrogens last, machine-learned potential, ±0.4 kJ/mol)

CC#C[C@H]1NC(=O)[C@@H]1c1ccc(Cl)cc1

conformer: shape, energy above the lowest (kJ/mol)
- 1: C6-C8-C9-C10 27°, 0.0
- 2: C6-C8-C9-C10 21°, 0.1
- 3: C6-C8-C9-C10 -147°, 0.1

CC#C[C@H]1NC(=O)[C@H]1c1ccc(N)cc1

- 1: C6-C8-C9-C10 -158°; C11-C12-N13-H24 156°, 0.0
- 2: C6-C8-C9-C10 -178°; C11-C12-N13-H24 -157°, 1.4

CC#C[C@H]1NC(=O)[C@@H]1c1ccc(N)cc1

- 1: C6-C8-C9-C10 -26°; C11-C12-N13-H24 156°, 0.0
- 2: C6-C8-C9-C10 -44°; C11-C12-N13-H24 156°, 0.2
- 3: C6-C8-C9-C10 32°; C11-C12-N13-H24 27°, 0.8
- 4: C6-C8-C9-C10 -158°; C11-C12-N13-H24 27°, 0.8

CC(=O)[C@H]1C(=O)N[C@H]1C(C)(C)C

- 1: C1-C2-C4-C5 6°; N7-C8-C9-C10 -179°, 0.0
- 2: C1-C2-C4-C5 51°; N7-C8-C9-C10 56°, 3.3
- 3: C1-C2-C4-C5 147°; N7-C8-C9-C10 -79°, 14.0

CC(=O)[C@H]1C(=O)N[C@@H]1C(C)(C)C

- 1: C1-C2-C4-C5 73°; N7-C8-C9-C10 68°, 0.0
- 2: C1-C2-C4-C5 -23°; N7-C8-C9-C10 67°, 8.4

CC(=O)[C@H]1C(=O)N[C@H]1C1CCC1

- 1: C1-C2-C4-C5 31°; N7-C8-C9-C10 -59°, 0.0
- 2: C1-C2-C4-C5 62°; N7-C8-C9-C10 -69°, 0.7
- 3: C1-C2-C4-C5 14°; N7-C8-C9-C10 -173°, 2.9
- 4: C1-C2-C4-C5 5°; N7-C8-C9-C10 -71°, 2.9
- 5: C1-C2-C4-C5 62°; N7-C8-C9-C10 -172°, 2.9